**Conformers (calculated, isolated molecules, atoms numbered as in the SMILES, hydrogens last, machine-learned potential, ±0.004 eV)**

CC#CC(=O)CC(=O)NC(C)=O

conformer: shape | relative energy (eV)
1: C3-C4-C6-C7 138°; C4-C6-C7-O8 -143°; C6-C7-N9-C10 178°; C7-N9-C10-C11 -4°; hydrogen bond N9-H···O5 1.99 Å | 0.000
2: C3-C4-C6-C7 -135°; C4-C6-C7-O8 143°; C6-C7-N9-C10 -178°; C7-N9-C10-C11 3°; hydrogen bond N9-H···O5 1.99 Å | 0.000
3: C3-C4-C6-C7 -157°; C4-C6-C7-O8 155°; C6-C7-N9-C10 -177°; C7-N9-C10-C11 4°; hydrogen bond N9-H···O5 1.93 Å | 0.001
4: C3-C4-C6-C7 171°; C4-C6-C7-O8 112°; C6-C7-N9-C10 0°; C7-N9-C10-C11 173° | 0.003
5: C3-C4-C6-C7 -73°; C4-C6-C7-O8 -5°; C6-C7-N9-C10 0°; C7-N9-C10-C11 180° | 0.100

CC#CC(=O)CC(=O)O

1: C3-C4-C6-C7 180°; C4-C6-C7-O8 180°; C6-C7-O9-H15 0°; hydrogen bond O9-H···O5 1.74 Å | 0.000
2: C3-C4-C6-C7 -179°; C4-C6-C7-O8 -98°; C6-C7-O9-H15 -176° | 0.028
3: C3-C4-C6-C7 179°; C4-C6-C7-O8 98°; C6-C7-O9-H15 176° | 0.028
4: C3-C4-C6-C7 51°; C4-C6-C7-O8 -122°; C6-C7-O9-H15 -180° | 0.037
5: C3-C4-C6-C7 -68°; C4-C6-C7-O8 -10°; C6-C7-O9-H15 178° | 0.042

CC#CC(=O)CC(=O)OC(F)(F)F

1: C3-C4-C6-C7 31°; C4-C6-C7-O8 -113°; C6-C7-O9-C10 -174°; C7-O9-C10-F11 60° | 0.000
2: C3-C4-C6-C7 35°; C4-C6-C7-O8 -115°; C6-C7-O9-C10 -175°; C7-O9-C10-F11 179° | 0.002
3: C3-C4-C6-C7 -178°; C4-C6-C7-O8 -101°; C6-C7-O9-C10 -177°; C7-O9-C10-F11 179° | 0.006
4: C3-C4-C6-C7 66°; C4-C6-C7-O8 12°; C6-C7-O9-C10 -178°; C7-O9-C10-F11 180° | 0.029
5: C3-C4-C6-C7 65°; C4-C6-C7-O8 11°; C6-C7-O9-C10 -178°; C7-O9-C10-F11 61° | 0.030

CC#CC(=O)CC(=O)SC

1: C3-C4-C6-C7 -50°; C4-C6-C7-O8 101°; C6-C7-S9-C10 177° | 0.000
2: C3-C4-C6-C7 58°; C4-C6-C7-O8 -94°; C6-C7-S9-C10 -177° | 0.001
3: C3-C4-C6-C7 -52°; C4-C6-C7-O8 103°; C6-C7-S9-C10 177° | 0.002
4: C3-C4-C6-C7 -55°; C4-C6-C7-O8 104°; C6-C7-S9-C10 177° | 0.002
5: C3-C4-C6-C7 53°; C4-C6-C7-O8 51°; C6-C7-S9-C10 -178° | 0.008

CC#CC(=O)CC(=O)c1ccccc1

1: C3-C4-C6-C7 54°; C4-C6-C7-O8 -111°; C6-C7-C9-C10 1° | 0.000
2: C3-C4-C6-C7 -54°; C4-C6-C7-O8 111°; C6-C7-C9-C10 -1° | 0.000
3: C3-C4-C6-C7 -58°; C4-C6-C7-O8 109°; C6-C7-C9-C10 -1° | 0.000
4: C3-C4-C6-C7 52°; C4-C6-C7-O8 -112°; C6-C7-C9-C10 -176° | 0.001
5: C3-C4-C6-C7 52°; C4-C6-C7-O8 -112°; C6-C7-C9-C10 -179° | 0.001

CC#CC(=O)CC(=O)c1ccco1

1: C3-C4-C6-C7 176°; C4-C6-C7-O8 109°; C6-C7-C9-C10 177° | 0.000
2: C3-C4-C6-C7 -63°; C4-C6-C7-O8 110°; C6-C7-C9-C10 1° | 0.001
3: C3-C4-C6-C7 60°; C4-C6-C7-O8 -112°; C6-C7-C9-C10 0° | 0.001
4: C3-C4-C6-C7 -39°; C4-C6-C7-O8 118°; C6-C7-C9-C10 179° | 0.002
5: C3-C4-C6-C7 -65°; C4-C6-C7-O8 110°; C6-C7-C9-C10 1° | 0.002